Calculated bond strengths (isolated molecules, 298.15 K, from a machine-learned potential, ±0.5 kcal/mol)

C=CCN=CC=CC1CO1:

bond,radicals formed,bond dissociation enthalpy (kcal/mol)
C-H,C=CCN=C[C]=CC1CO1 + [H],112.6
C-H,[CH]=CCN=CC=CC1CO1 + [H],111.2
C-H,C=CCN=CC=[C]C1CO1 + [H],110.7
C-C,[CH]=CC=NCC=C + [CH]1CO1,109.0
C-H,C=[C]CN=CC=CC1CO1 + [H],108.8
C-C,[CH]=NCC=C + [CH]=CC1CO1,106.2
C-H,C=CCN=CC=CC1[CH]O1 + [H],103.3
C-H,C=CCN=[C]C=CC1CO1 + [H],98.1
C-H,C=CCN=CC=C[C]1CO1 + [H],89.0
C-C,[CH]=C + [CH2]N=CC=CC1CO1,82.4
C-H,C=C[CH]N=CC=CC1CO1 + [H],72.0
C-N,[CH2]C=C + [N]=CC=CC1CO1,62.0

N#CCOC(=O)c1cccc(CO)c1:

bond,radicals formed,bond dissociation enthalpy (kcal/mol)
C-H,N#CCOC(=O)c1[c]c(CO)ccc1 + [H],114.2
C-H,N#CCOC(=O)c1[c]ccc(CO)c1 + [H],114.2
C-C,[C]#N + [CH2]OC(=O)c1cccc(CO)c1,114.1
C-H,N#CCOC(=O)c1c[c]cc(CO)c1 + [H],113.3
C-H,N#CCOC(=O)c1cc[c]c(CO)c1 + [H],113.2
C-C,N#CCO[C]=O + OCc1c[c]ccc1,109.8
O-H,N#CCOC(=O)c1cccc(C[O])c1 + [H],105.2
C-O,N#CC[O] + O=[C]c1cccc(CO)c1,100.7
C-C,N#CCOC(=O)c1c[c]ccc1 + [CH2]O,99.6
C-H,N#C[CH]OC(=O)c1cccc(CO)c1 + [H],90.5
C-H,N#CCOC(=O)c1cccc([CH]O)c1 + [H],82.8
C-O,[CH2]c1cccc(C(=O)OCC#N)c1 + [OH],81.5
C-O,[CH2]C#N + [O]C(=O)c1cccc(CO)c1,76.7

O=C(O)CS(=O)(=O)NCCO:

bond,radicals formed,bond dissociation enthalpy (kcal/mol)
O-H,[O]C(=O)CS(=O)(=O)NCCO + [H],111.9
C-O,O=[C]CS(=O)(=O)NCCO + [OH],110.6
O-H,[O]CCNS(=O)(=O)CC(=O)O + [H],107.6
N-H,O=C(O)CS(=O)(=O)[N]CCO + [H],103.7
C-H,O=C(O)[CH]S(=O)(=O)NCCO + [H],98.9
C-O,[CH2]CNS(=O)(=O)CC(=O)O + [OH],96.1
C-H,O=C(O)CS(=O)(=O)N[CH]CO + [H],95.0
C-H,O=C(O)CS(=O)(=O)NC[CH]O + [H],94.0
C-N,[NH]S(=O)(=O)CC(=O)O + [CH2]CO,93.8
C-C,O=[C]O + [CH2]S(=O)(=O)NCCO,92.4
C-C,[CH2]NS(=O)(=O)CC(=O)O + [CH2]O,83.6
N-S,O=C(O)C[S](=O)=O + [NH]CCO,77.3
C-S,[CH2]C(=O)O + O=[S](=O)NCCO,67.7